## Calculated tautomers (isolated molecules, 298.15 K, machine-learned potential, ±0.6 kcal/mol)

tautomer A: tautomer B | ΔH (A to B) (kcal/mol) | ΔG (A to B) (kcal/mol)
- CCCC(=O)Nc1cccc(Cl)c1: CCC=C(O)Nc1cccc(Cl)c1 | 23.6 | 23.5
- CCCC(=O)Nc1cccc(Cl)c1: CCCC(O)=Nc1cccc(Cl)c1 | 10.0 | 10.2
- CCCC(=O)Nc1cccc(F)c1: CCCC(O)=Nc1cccc(F)c1 | 10.3 | 10.5
- CCCC(=O)Nc1cccc(F)c1: CCC=C(O)Nc1cccc(F)c1 | 24.6 | 24.1